Bonds broken and formed, computed (gas phase, 298.15 K, bond dissociation enthalpies in kJ/mol, ±3 kJ/mol):

CC(C)c1nc2ccc(CO)cc2[nH]1 + hydrogen peroxide, OO -> CC(O)c1nc2ccc(CO)cc2[nH]1 + methanol, CO; broken C-C in CC(C)c1nc2ccc(CO)cc2[nH]1 318.7, O-O in hydrogen peroxide, OO 209.5; formed C-O in CC(O)c1nc2ccc(CO)cc2[nH]1 349.9, C-O in methanol, CO 384.1; ΔH 528.2 - 734.0 = -205.8 kJ/mol

CC(C)c1nc2ccc(N)cc2[nH]1 + chloromethane, CCl -> methane, C + CC(C)c1nc2c(Cl)cc(N)cc2[nH]1; broken H-C in CC(C)c1nc2ccc(N)cc2[nH]1 477.5, C-Cl in chloromethane, CCl 349.7; formed H-C in methane, C 438.0, C-Cl in CC(C)c1nc2c(Cl)cc(N)cc2[nH]1 408.4; ΔH 827.2 - 846.4 = -19.2 kJ/mol

CC(C)c1nc2ccc(O)cc2[nH]1 + methane, C -> COc1ccc2nc(C(C)C)[nH]c2c1 + hydrogen, [H][H]; broken O-H in CC(C)c1nc2ccc(O)cc2[nH]1 347.6, C-H in methane, C 438.0; formed O-C in COc1ccc2nc(C(C)C)[nH]c2c1 252.8, H-H in hydrogen, [H][H] 435.4; ΔH 785.6 - 688.2 = 97.4 kJ/mol